Geometry (computed, gas phase, Å, at the energy minimum)

32
C10H14N4O4
N 3.312 0.841 1.987
C 2.333 0.947 2.980
H -2.096 -0.971 0.145
H -1.248 0.385 -2.445
H -3.333 -1.802 -1.998
H 1.074 -0.126 0.077
N 2.190 0.514 4.264
O -1.514 1.577 0.569
O -0.297 -1.473 -0.732
O 0.766 3.013 0.696
N 1.004 0.731 4.641
C -0.776 -2.670 -1.337
H -1.518 -3.131 -0.674
H -2.899 -1.092 -3.543
C 1.211 1.761 1.095
H 3.013 1.314 -0.076
C -1.995 -0.127 -1.835
H -0.607 -2.008 -3.359
C -1.387 -2.391 -2.697
H 4.233 1.140 2.278
H 0.084 -3.332 -1.406
O 0.257 1.329 3.532
H -2.797 0.578 -1.622
C 2.754 1.700 0.907
H -1.757 -3.323 -3.125
C -1.340 -0.538 -0.523
N 0.564 0.708 0.324
C -2.506 -1.364 -2.564
H -0.204 2.957 0.689
H 3.098 2.731 0.997
C -0.777 0.674 0.188
C 1.157 1.448 2.568
SMILES: O=C(N[C@]1(O)CNc2nnoc21)[C@H]1CCCCO1

16
C6H8BrN
N 0.795 1.235 0.925
H -1.183 -0.631 1.298
Br 1.511 2.962 0.668
C -0.491 1.105 0.238
C 0.720 -1.005 0.318
H 0.892 -1.591 1.217
C -1.584 -0.917 -0.724
H -2.909 -1.691 -2.392
C -2.287 -1.327 -1.612
H -0.426 1.409 -0.813
H 1.865 0.499 -0.757
H 2.565 0.098 0.827
C -0.721 -0.412 0.337
H -1.255 1.694 0.738
H 0.874 -1.647 -0.546
C 1.635 0.220 0.277
SMILES: C#C[C@H]1CCN(Br)C1

22
C6H12O2S2
S -0.387 0.466 -2.010
O -1.118 1.188 1.280
C 0.197 -1.050 -1.208
H 1.872 -0.224 -0.126
C -1.980 0.728 -1.227
H -2.421 -0.229 -0.948
H 3.001 -1.338 1.916
O 1.156 -3.199 0.211
H -1.891 3.613 -1.197
H -0.284 2.936 -0.757
C -1.273 3.209 -0.396
H 0.388 -0.249 0.787
H 0.815 -1.541 -1.958
S -2.060 1.750 0.281
C 1.408 -2.122 0.711
H -1.203 3.924 0.420
H -0.660 -1.699 -1.037
C 0.979 -0.824 0.070
H 2.472 -2.986 2.349
H -2.640 1.216 -1.946
H 1.484 -1.565 2.766
C 2.145 -2.005 2.019
SMILES: CC(=O)CCSC[S@](C)=O

14
C5H5NO3
H -1.069 -1.797 -0.546
H 1.293 1.994 -1.876
C 0.268 0.017 -0.484
O -2.598 -1.950 2.095
C -1.919 -0.962 2.239
C 1.799 1.032 -1.911
C -0.688 -0.932 -0.037
C -1.000 -0.477 1.199
H 2.201 0.845 -2.899
N 0.504 0.956 0.405
O 0.868 -0.028 -1.669
H -1.942 -0.359 3.159
O -0.309 0.643 1.489
H 2.591 1.016 -1.164
SMILES: COc1cc(C=O)on1

22
C8H8O6
O 1.665 0.310 -0.915
H 2.519 -1.386 -2.663
H -1.615 2.166 -2.861
H -1.403 0.580 4.508
H 2.091 -2.766 -1.609
C 0.050 -1.280 2.377
O -0.885 0.754 2.309
C 1.754 -1.823 -2.032
C -0.574 -0.315 3.080
O -0.913 -0.235 4.373
H -0.050 2.642 -2.161
O -0.650 1.476 0.178
C 1.395 -0.859 -0.947
C 0.147 -0.754 1.041
C -1.069 1.151 -1.086
H 0.404 -2.230 2.729
H -1.538 3.206 -1.408
H 0.859 -2.017 -2.621
C -1.083 2.376 -1.940
O -1.343 0.035 -1.420
C -0.439 0.464 1.047
O 0.680 -1.493 0.020
SMILES: CC(=O)Oc1cc(O)oc1OC(C)=O